Isomers (calculated, gas phase, 298.15 K)

C7H7NO2S2 (±0.02 eV)

| isomer | relative enthalpy (eV) |
| --- | --- |
| O=C(Cc1cccs1)O/N=C\S | 0.766 |
| CS(=O)(=O)c1ccc(CC#N)s1 | 0.000 |

C12H17BN6O4 (±0.014 eV)

| isomer | relative enthalpy (eV) |
| --- | --- |
| C[C@]1(B(O)O)CO[C@@H](Cc2ncco2)N[C@H]1/C=N\c1c[nH]nn1 | 0.192 |
| C[C@]1(B(O)O)CO[C@H](Cc2ncco2)N[C@H]1/C=N/c1c[nH]nn1 | 0.163 |
| C[C@]1(B(O)O)CO[C@H](Cc2ncco2)N[C@@H]1/C=N/c1c[nH]nn1 | 0.139 |
| C[C@]1(B(O)O)CO[C@H](Cc2ncco2)N[C@H]1/C=N\c1c[nH]nn1 | 0.000 |

C11H15NO (±0.01 eV)

| isomer | relative enthalpy (eV) |
| --- | --- |
| CN(C)[C@H](c1ccccc1)[C@@H]1CO1 | 0.053 |
| CN(C)[C@H](c1ccccc1)[C@H]1CO1 | 0.000 |